Tautomers, calculated (isolated molecules, 298.15 K, ±0.7 kcal/mol):

tautomer A	tautomer B	ΔH (A to B) (kcal/mol)	ΔG (A to B) (kcal/mol)
CC(C)(C)N=C(O)O	CC(C)(C)NC(=O)O	-20.9	-21.2
C=C(O)NCN=C(O)C(CN)CC1CC1	CC(=O)NCNC(=O)C(CN)CC1CC1	-40.4	-41.3
CC(=O)NCN=C(O)C(CN)CC1CC1	CC(=O)NCNC(=O)C(CN)CC1CC1	-14.1	-13.9
CC(O)=NCN=C(O)C(CN)CC1CC1	CC(=O)NCNC(=O)C(CN)CC1CC1	-23.8	-24.4
C=C(O)NCNC(O)=C(CN)CC1CC1	CC(=O)NCNC(=O)C(CN)CC1CC1	-51.8	-52.5